Conformers, calculated (gas phase, atoms numbered as in the SMILES, hydrogens last, ±0.004 eV):

SCc1ccncc1

conformer: shape | ΔE (eV)
- 1: H9-S1-C2-C3 55°; S1-C2-C3-C4 79° | 0.000
- 2: H9-S1-C2-C3 179°; S1-C2-C3-C4 89° | 0.030

15
SCc1ccncc1 conformer 1, 0.000 eV
S -0.555 0.772 2.795
C 0.670 0.939 1.459
C 0.235 0.277 0.188
C -0.684 0.875 -0.670
C -1.061 0.206 -1.826
N -0.600 -0.999 -2.174
C 0.277 -1.567 -1.345
C 0.723 -0.975 -0.168
H -0.624 -0.563 2.759
H 1.628 0.547 1.792
H 0.773 2.014 1.319
H -1.104 1.845 -0.441
H -1.768 0.658 -2.510
H 0.646 -2.542 -1.637
H 1.444 -1.486 0.457

15
SCc1ccncc1 conformer 2, 0.030 eV
S 1.238 0.950 -2.307
C -0.390 0.815 -1.493
C -0.192 0.122 -0.179
C 0.096 0.840 0.977
C 0.290 0.153 2.168
N 0.219 -1.176 2.279
C -0.051 -1.858 1.163
C -0.259 -1.263 -0.075
H 0.802 1.559 -3.416
H -0.799 1.810 -1.340
H -1.060 0.241 -2.128
H 0.168 1.919 0.952
H 0.512 0.694 3.078
H -0.106 -2.934 1.265
H -0.470 -1.873 -0.943

[SiH3]CS

conformer: shape; ΔE (eV)
- 1: Si1-C2-S3-H9 50°; 0.000
- 2: Si1-C2-S3-H9 179°; 0.029

9
[SiH3]CS conformer 1, 0.000 eV
Si 0.984 0.323 0.304
C -0.690 -0.514 0.294
S -1.810 0.275 -0.901
H 0.834 1.720 0.744
H 1.914 -0.385 1.208
H 1.532 0.296 -1.067
H -1.171 -0.389 1.264
H -0.621 -1.583 0.100
H -0.974 0.258 -1.945

9
[SiH3]CS conformer 2, 0.029 eV
Si 0.007 0.778 0.992
C -0.176 -0.132 -0.640
S 0.632 -1.750 -0.537
H 1.435 0.985 1.296
H -0.665 2.086 0.875
H -0.617 -0.001 2.076
H 0.276 0.465 -1.431
H -1.236 -0.255 -0.858
H 0.344 -2.175 -1.772

C#CCS(N)(=O)=O

conformer: shape | ΔE (eV)
- 1: C2-C3-S4-N5 -58°; C3-S4-N5-H11 -121° | 0.000
- 2: C2-C3-S4-N5 -54°; C3-S4-N5-H11 -69° | 0.007
- 3: C2-C3-S4-N5 179°; C3-S4-N5-H11 -117° | 0.044

12
C#CCS(N)(=O)=O conformer 1, 0.000 eV
C 0.380 -1.058 2.302
C 0.706 -0.435 1.325
C 1.080 0.304 0.134
S -0.335 0.838 -0.818
N -1.100 -0.569 -1.152
O 0.183 1.345 -2.047
O -1.161 1.624 0.036
H 0.099 -1.603 3.168
H 1.609 1.225 0.379
H 1.695 -0.292 -0.538
H -1.191 -0.712 -2.146
H -1.966 -0.666 -0.644

12
C#CCS(N)(=O)=O conformer 2, 0.007 eV
C -1.713 0.854 -1.546
C -1.311 0.173 -0.638
C -0.778 -0.639 0.441
S 0.790 -0.008 1.050
N 1.763 0.137 -0.246
O 0.553 1.306 1.538
O 1.336 -1.040 1.864
H -2.088 1.455 -2.337
H -1.435 -0.641 1.311
H -0.606 -1.668 0.128
H 2.047 -0.745 -0.646
H 1.443 0.817 -0.919

12
C#CCS(N)(=O)=O conformer 3, 0.044 eV
C -2.921 0.212 0.084
C -1.770 0.053 0.397
C -0.377 -0.137 0.760
S 0.687 0.086 -0.662
N 2.162 -0.165 0.019
O 0.612 1.454 -1.056
O 0.434 -0.982 -1.570
H -3.935 0.353 -0.195
H -0.051 0.586 1.505
H -0.190 -1.144 1.129
H 2.736 0.663 -0.037
H 2.611 -0.979 -0.374

C=CCCS(N)(=O)=O

- 1: C1-C2-C3-C4 116°; C2-C3-C4-S5 177°; C3-C4-S5-N6 64°; C4-S5-N6-H16 115° | 0.000
- 2: C1-C2-C3-C4 117°; C2-C3-C4-S5 180°; C3-C4-S5-N6 -64°; C4-S5-N6-H16 -116° | 0.003
- 3: C1-C2-C3-C4 115°; C2-C3-C4-S5 179°; C3-C4-S5-N6 180°; C4-S5-N6-H16 119° | 0.007
- 4: C1-C2-C3-C4 123°; C2-C3-C4-S5 -66°; C3-C4-S5-N6 75°; C4-S5-N6-H16 -98° | 0.009
- 5: C1-C2-C3-C4 118°; C2-C3-C4-S5 77°; C3-C4-S5-N6 179°; C4-S5-N6-H16 -117° | 0.037

17
C=CCCS(N)(=O)=O conformer 1, 0.000 eV
C -2.322 -1.861 0.291
C -1.373 -1.227 0.977
C -0.086 -0.744 0.384
C 0.001 0.776 0.461
S 1.530 1.423 -0.149
N 1.504 0.997 -1.741
O 1.451 2.848 -0.076
O 2.597 0.700 0.468
H -3.237 -2.186 0.763
H -2.200 -2.077 -0.763
H -1.525 -1.026 2.033
H -0.015 -1.061 -0.656
H 0.763 -1.168 0.923
H -0.047 1.131 1.491
H -0.790 1.260 -0.110
H 1.463 1.816 -2.331
H 2.285 0.399 -1.966

17
C=CCCS(N)(=O)=O conformer 2, 0.003 eV
C 3.011 -0.051 -0.712
C 1.735 -0.176 -1.071
C 0.614 -0.426 -0.109
C -0.370 0.737 -0.116
S -1.726 0.511 0.998
N -2.496 -0.810 0.383
O -2.599 1.631 0.846
O -1.193 0.143 2.272
H 3.785 0.136 -1.442
H 3.311 -0.136 0.324
H 1.466 -0.083 -2.118
H 0.081 -1.337 -0.388
H 1.007 -0.562 0.897
H -0.807 0.904 -1.100
H 0.103 1.662 0.215
H -3.426 -0.570 0.073
H -2.495 -1.570 1.048

17
C=CCCS(N)(=O)=O conformer 3, 0.007 eV
C -2.513 1.771 0.663
C -1.315 1.721 0.084
C -0.190 0.858 0.565
C 0.152 -0.210 -0.472
S 1.495 -1.213 0.096
N 1.698 -2.277 -1.143
O 2.665 -0.393 0.156
O 1.041 -1.946 1.235
H -3.299 2.405 0.280
H -2.734 1.180 1.543
H -1.123 2.326 -0.795
H 0.699 1.463 0.748
H -0.464 0.376 1.503
H -0.688 -0.880 -0.649
H 0.466 0.227 -1.419
H 2.620 -2.188 -1.546
H 1.492 -3.220 -0.849

17
C=CCCS(N)(=O)=O conformer 4, 0.009 eV
C -1.591 -1.716 0.090
C -0.447 -1.398 -0.515
C -0.264 -0.175 -1.360
C 0.866 0.742 -0.899
S 0.570 1.502 0.676
N 0.833 0.276 1.741
O 1.613 2.451 0.908
O -0.805 1.889 0.711
H -2.461 -1.079 0.009
H -1.685 -2.621 0.673
H 0.413 -2.050 -0.408
H -0.026 -0.479 -2.382
H -1.192 0.394 -1.393
H 1.824 0.231 -0.820
H 0.976 1.588 -1.577
H -0.028 -0.159 2.039
H 1.404 0.604 2.507

C=CCS(N)(=O)=O

- 1: C1-C2-C3-S4 114°; C2-C3-S4-N5 -67°; C3-S4-N5-H13 110° | 0.000
- 2: C1-C2-C3-S4 114°; C2-C3-S4-N5 -63°; C3-S4-N5-H13 65° | 0.022
- 3: C1-C2-C3-S4 107°; C2-C3-S4-N5 57°; C3-S4-N5-H13 118° | 0.024
- 4: C1-C2-C3-S4 113°; C2-C3-S4-N5 176°; C3-S4-N5-H13 119° | 0.033
- 5: C1-C2-C3-S4 0°; C2-C3-S4-N5 179°; C3-S4-N5-H13 -117° | 0.125

14
C=CCS(N)(=O)=O conformer 1, 0.000 eV
C 1.932 -0.972 0.502
C 0.950 -0.933 -0.396
C -0.495 -0.902 -0.023
S -1.275 0.628 -0.482
N -0.540 1.727 0.493
O -0.908 0.906 -1.835
O -2.642 0.554 -0.076
H 1.723 -0.984 1.563
H 2.967 -0.996 0.196
H 1.172 -0.910 -1.455
H -1.073 -1.654 -0.563
H -0.654 -1.026 1.046
H 0.064 2.346 -0.025
H -1.221 2.216 1.056

14
C=CCS(N)(=O)=O conformer 2, 0.022 eV
C -0.345 -2.098 0.193
C 0.513 -1.118 0.468
C 0.879 -0.054 -0.513
S 0.314 1.556 0.013
N -1.315 1.487 0.078
O 0.638 2.474 -1.027
O 0.763 1.735 1.354
H -0.810 -2.182 -0.781
H -0.592 -2.849 0.928
H 0.971 -1.046 1.445
H 0.457 -0.236 -1.500
H 1.959 0.068 -0.605
H -1.672 0.846 0.771
H -1.760 1.416 -0.824

14
C=CCS(N)(=O)=O conformer 3, 0.024 eV
C 1.924 1.316 -0.332
C 1.282 0.230 0.093
C 0.033 0.289 0.908
S -1.420 -0.170 -0.011
N -1.045 -1.682 -0.547
O -1.519 0.686 -1.149
O -2.490 -0.298 0.926
H 2.824 1.238 -0.922
H 1.561 2.309 -0.103
H 1.650 -0.757 -0.154
H 0.060 -0.386 1.762
H -0.179 1.299 1.256
H -1.689 -2.364 -0.173
H -0.992 -1.709 -1.555

14
C=CCS(N)(=O)=O conformer 4, 0.033 eV
C -0.722 -2.287 -0.819
C -0.983 -0.987 -0.702
C -0.489 -0.159 0.439
S 0.690 1.044 -0.135
N 1.001 1.904 1.235
O 1.890 0.362 -0.497
O 0.012 1.906 -1.052
H -0.130 -2.811 -0.081
H -1.094 -2.857 -1.657
H -1.564 -0.473 -1.455
H -1.289 0.416 0.906
H 0.018 -0.758 1.192
H 1.978 1.843 1.481
H 0.683 2.858 1.144

CC#CCS(N)(=O)=O

- 1: C3-C4-S5-N6 59°; C4-S5-N6-H14 -108° | 0.000
- 2: C3-C4-S5-N6 54°; C4-S5-N6-H14 69° | 0.005
- 3: C3-C4-S5-N6 180°; C4-S5-N6-H14 116° | 0.036

15
CC#CCS(N)(=O)=O conformer 1, 0.000 eV
C -0.906 -2.821 0.697
C -0.572 -1.604 -0.033
C -0.301 -0.598 -0.638
C 0.035 0.630 -1.335
S 0.197 2.022 -0.228
N 1.395 1.542 0.781
O -1.016 2.136 0.512
O 0.708 3.103 -1.007
H -0.009 -3.393 0.923
H -1.574 -3.448 0.111
H -1.403 -2.578 1.634
H -0.744 0.931 -2.036
H 0.982 0.557 -1.868
H 1.052 1.317 1.703
H 2.156 2.204 0.784

15
CC#CCS(N)(=O)=O conformer 2, 0.005 eV
C 2.043 0.926 -1.955
C 1.061 0.138 -1.216
C 0.266 -0.538 -0.613
C -0.703 -1.312 0.145
S -1.027 -0.595 1.758
N -1.465 0.953 1.491
O -2.177 -1.265 2.266
O 0.206 -0.558 2.464
H 1.993 1.973 -1.666
H 3.049 0.564 -1.754
H 1.860 0.859 -3.025
H -0.347 -2.320 0.357
H -1.663 -1.381 -0.364
H -2.363 1.047 1.040
H -0.733 1.508 1.072

15
CC#CCS(N)(=O)=O conformer 3, 0.036 eV
C 2.781 1.816 -0.571
C 1.689 0.850 -0.556
C 0.786 0.052 -0.539
C -0.317 -0.891 -0.490
S -1.500 -0.417 0.764
N -2.616 -1.616 0.603
O -2.113 0.805 0.360
O -0.875 -0.565 2.038
H 2.857 2.295 -1.545
H 3.729 1.327 -0.354
H 2.614 2.587 0.178
H -0.867 -0.930 -1.429
H 0.015 -1.895 -0.229
H -2.669 -2.179 1.439
H -3.513 -1.239 0.331